**Calculated reaction enthalpies from bond strengths (isolated molecules, 298.15 K, bond dissociation enthalpies in kcal/mol, machine-learned potential, ±0.5 kcal/mol)**

C=CCOC1CCO1 + [H][H] → C=C + COC1CCO1: ΔH -5.9 kcal/mol
  broken: C-C in C=CCOC1CCO1 98.1, H-H in [H][H] 104.1
  formed: C-H in C=C 110.5, C-H in COC1CCO1 97.6